Electron affinities of radicals, computed (isolated molecules, 298.15 K, machine-learned potential, ±2 kJ/mol)

radical                          anion                             electron affinity (kJ/mol)
[CH2]S(=O)(=O)c1cc(C(F)(F)F)no1  [CH2-]S(=O)(=O)c1cc(C(F)(F)F)no1  306
[CH2]S(=O)(=O)c1cc(C(N)=O)no1    [CH2-]S(=O)(=O)c1cc(C(N)=O)no1    290
CS(=O)(=O)c1cc(C([NH])=O)no1     CS(=O)(=O)c1cc(C([NH-])=O)no1     357